# Computed bonds broken and formed (isolated molecules, 298.15 K, bond dissociation enthalpies in kJ/mol, ±2 kJ/mol)

CCc1nc(C2CC2)cs1 + bromine, BrBr → hydrogen bromide, Br + BrCCc1nc(C2CC2)cs1: ΔH -37.7 kJ/mol
  broken: H-C in CCc1nc(C2CC2)cs1 428.6, Br-Br in bromine, BrBr 192.5
  formed: H-Br in hydrogen bromide, Br 364.7, C-Br in BrCCc1nc(C2CC2)cs1 294.1

CCc1nc(Cc2ccccc2)cs1 + hydrogen bromide, Br → bromobenzene, Brc1ccccc1 + CCc1nc(C)cs1: ΔH 27.0 kJ/mol
  broken: C-C in CCc1nc(Cc2ccccc2)cs1 383.8, Br-H in hydrogen bromide, Br 364.7
  formed: C-Br in bromobenzene, Brc1ccccc1 343.3, C-H in CCc1nc(C)cs1 378.2

CCc1nc(OC(C)=O)cs1 + hydrogen peroxide, OO → CC(=O)Oc1csc(C(C)O)n1 + water, O: ΔH -271.3 kJ/mol
  broken: C-H in CCc1nc(OC(C)=O)cs1 356.3, O-O in hydrogen peroxide, OO 209.5
  formed: C-O in CC(=O)Oc1csc(C(C)O)n1 340.7, H-O in water, O 496.4

CCc1nc(S(C)(=O)=O)cs1 + chlorine, ClCl → hydrogen chloride, Cl + CC(Cl)c1nc(S(C)(=O)=O)cs1: ΔH -117.7 kJ/mol
  broken: H-C in CCc1nc(S(C)(=O)=O)cs1 360.7, Cl-Cl in chlorine, ClCl 242.0
  formed: H-Cl in hydrogen chloride, Cl 431.1, C-Cl in CC(Cl)c1nc(S(C)(=O)=O)cs1 289.3

CCc1nc(SC)cs1 + hydrogen chloride, Cl → CCc1nc(Cl)cs1 + methanethiol, CS: ΔH 34.5 kJ/mol
  broken: C-S in CCc1nc(SC)cs1 369.3, Cl-H in hydrogen chloride, Cl 431.1
  formed: C-Cl in CCc1nc(Cl)cs1 405.6, S-H in methanethiol, CS 360.3